Bonds broken and formed (computed, isolated molecules, 298.15 K, bond dissociation enthalpies in kcal/mol, ±0.5 kcal/mol)

C#CC1CCCCC1F + C (methane) → C#CC (propyne) + FC1CCCCC1 (fluorocyclohexane): ΔH 3.0 kcal/mol
  broken: C-C in C#CC1CCCCC1F 124.7, C-H in C (methane) 104.7
  formed: C-C in C#CC (propyne) 126.2, C-H in FC1CCCCC1 (fluorocyclohexane) 100.2